Deprotonation enthalpies, computed (gas phase, 298.15 K, from a machine-learned potential, ±0.5 kcal/mol)

O=CC=CCC(=O)O

{"ion_formed": "O=CC=CCC(=O)[O-]", "atom": "O", "deprotonation_enthalpy_kcal_per_mol": 333.3}
{"ion_formed": "O=CC=C[CH-]C(=O)O", "atom": "C", "deprotonation_enthalpy_kcal_per_mol": 333.7}

O=CC=CCCO

{"ion_formed": "O=CC=CCC[O-]", "atom": "O", "deprotonation_enthalpy_kcal_per_mol": 363.8}

O=CC=CN[N+](=O)[O-]

{"ion_formed": "O=CC=C[N-][N+](=O)[O-]", "atom": "N", "deprotonation_enthalpy_kcal_per_mol": 320.6}

O=CC=CO

{"ion_formed": "O=CC=C[O-]", "atom": "O", "deprotonation_enthalpy_kcal_per_mol": 336.2}

O=CC=COS(=O)(=O)O

{"ion_formed": "O=CC=COS(=O)(=O)[O-]", "atom": "O", "deprotonation_enthalpy_kcal_per_mol": 294.5}